## Tautomers, calculated (isolated molecules, 298.15 K, ±2 kJ/mol)

tautomer A: tautomer B, ΔH (A to B) (kJ/mol), ΔG (A to B) (kJ/mol)
CSC1CC(C(=O)O)OC1=O: CSC1=C(O)OC(=C(O)O)C1, 180, 174
CSC1CC(C(=O)O)OC1=O: CSC1CC(=C(O)O)OC1=O, 98, 95
CSC1CC(C(=O)O)OC1=O: CSC1=C(O)OC(C(=O)O)C1, 79, 78